# Calculated isomers of C7H6ClNOS (gas phase, 298.15 K, ±0.009 eV)

isomer: enthalpy above the lowest of these (eV)
O=C(CCl)/N=C/c1cccs1: 0.000
O=C(CCl)/N=C\c1cccs1: 0.115